Calculated proton affinities (isolated molecules, 298.15 K, ±2 kJ/mol):

C#CC(O)C(C)=O:

| ion formed | atom | proton affinity (kJ/mol) |
| --- | --- | --- |
| C#CC(O)C(C)=[OH+] | O | 820 |

C#CCC(=O)C(O)c1ccc(F)cc1:

| ion formed | atom | proton affinity (kJ/mol) |
| --- | --- | --- |
| C#CCC(=[OH+])C(O)c1ccc(F)cc1 | O | 831 |
| C#CCC(=O)C([OH2+])c1ccc(F)cc1 | O | 814 |

C#CCC(O)C(=O)CP(C)C:

| ion formed | atom | proton affinity (kJ/mol) |
| --- | --- | --- |
| C#CCC(O)C(=O)C[PH+](C)C | P | 954 |
| C#CCC(O)C(=[OH+])CP(C)C | O | 866 |

C#CCC(O)C(C)=O:

| ion formed | atom | proton affinity (kJ/mol) |
| --- | --- | --- |
| C#CCC(O)C(C)=[OH+] | O | 833 |
| C#CCC([OH2+])C(C)=O | O | 811 |

C=C(C)C(O)C(=O)CC:

| ion formed | atom | proton affinity (kJ/mol) |
| --- | --- | --- |
| C=C(C)C(O)C(=[OH+])CC | O | 845 |

C=C(C)C(O)C(=O)CC1CC1:

| ion formed | atom | proton affinity (kJ/mol) |
| --- | --- | --- |
| C=C(C)C(O)C(=[OH+])CC1CC1 | O | 856 |